**Bond strengths, computed (gas phase, 298.15 K, from a machine-learned potential, ±0.02 eV)**

**C=CC(=O)CC=O**

| bond | radicals formed | bond dissociation enthalpy (eV) |
| --- | --- | --- |
| C-H | [CH]=CC(=O)CC=O + hydrogen atom, [H] | 4.813 |
| C-H | C=[C]C(=O)CC=O + hydrogen atom, [H] | 4.699 |
| C-C | vinyl radical, [CH]=C + O=[C]CC=O | 4.169 |
| C-H | C=CC(=O)C[C]=O + hydrogen atom, [H] | 3.895 |
| C-H | C=CC(=O)[CH]C=O + hydrogen atom, [H] | 3.893 |
| C-C | [CH2]C(=O)C=C + formyl radical, [CH]=O | 3.324 |
| C-C | C=C[C]=O + [CH2]C=O | 3.261 |

**NC(=O)c1cnns1**

| bond | radicals formed | bond dissociation enthalpy (eV) |
| --- | --- | --- |
| C-H | NC(=O)c1[c]nns1 + hydrogen atom, [H] | 5.000 |
| N-H | [NH]C(=O)c1cnns1 + hydrogen atom, [H] | 4.841 |
| C-C | N[C]=O + [c]1cnns1 | 4.500 |
| C-N | amino radical, [NH2] + O=[C]c1cnns1 | 4.303 |